# Computed molecules in contact (isolated molecules, best geometry found, against the relaxed molecules far apart, machine-learned potential, ±0.4 kJ/mol)

{"pair": "CC=C=CCCl with hydrogen sulfide, S", "binding_energy_kj_per_mol": 14.4, "closest_contact": "H···H 2.62 Å"}
{"pair": "C#CBr with aniline, Nc1ccccc1", "binding_energy_kj_per_mol": 15.3, "closest_contact": "H···N 2.27 Å"}
{"pair": "C#CCCO[SiH3] with fluorobenzene, Fc1ccccc1", "binding_energy_kj_per_mol": 16.3, "closest_contact": "H···H 2.64 Å"}
{"pair": "C=C/C=N/OC with methyl formate, COC=O", "binding_energy_kj_per_mol": 19.0, "closest_contact": "H···O 2.73 Å"}
{"pair": "C[C@@H](F)CCl with pyridine, c1ccncc1", "binding_energy_kj_per_mol": 19.8, "closest_contact": "H···N 2.60 Å"}
{"pair": "bromine, BrBr with acrolein, C=CC=O", "binding_energy_kj_per_mol": 21.9, "closest_contact": "Br···O 2.67 Å"}
{"pair": "CC(=C=O)CN with benzonitrile, N#Cc1ccccc1", "binding_energy_kj_per_mol": 23.1, "closest_contact": "N···H 2.46 Å"}
{"pair": "CC(=O)CC=O with dimethyl ether, COC", "binding_energy_kj_per_mol": 23.4, "closest_contact": "O···H 2.49 Å"}
{"pair": "O=C1NC[C@@H]1[SiH3] with bromomethane, CBr", "binding_energy_kj_per_mol": 24.7, "closest_contact": "O···H 2.27 Å"}
{"pair": "F[C@@H]1O[C@@H]1Cl with formamide, NC=O", "binding_energy_kj_per_mol": 36.8, "closest_contact": "O···H 2.05 Å"}
{"pair": "C/N=C/[S@@](C)=O with N-methylacetamide, CNC(C)=O", "binding_energy_kj_per_mol": 44.6, "closest_contact": "O···H 1.85 Å"}
{"pair": "methylamine, CN with 2-pyridone, O=c1cccc[nH]1", "binding_energy_kj_per_mol": 46.9, "closest_contact": "N···H 1.90 Å"}

16
CC=C=CCCl and S, binding energy 14.4 kJ/mol
C 0.27 -2.15 1.62
C 0.71 -1.32 0.45
C -0.10 -0.80 -0.43
C -0.92 -0.25 -1.29
C -1.51 1.10 -1.08
Cl -0.91 2.25 -2.34
H 0.58 -1.67 2.56
H -0.81 -2.27 1.63
H 0.73 -3.13 1.59
H 1.77 -1.14 0.33
H -1.19 -0.78 -2.20
H -2.59 1.10 -1.18
H -1.22 1.52 -0.12
S 1.74 2.11 0.62
H 1.29 2.07 -0.64
H 2.16 3.37 0.48

18
C#CBr and Nc1ccccc1, binding energy 15.3 kJ/mol
C 2.23 -1.01 -1.72
C 3.40 -0.73 -1.84
Br 5.13 -0.32 -2.02
H 1.20 -1.26 -1.61
N -0.93 -1.61 -0.88
C -0.89 -0.49 -0.04
C -1.40 0.73 -0.46
C -1.29 1.85 0.35
C -0.68 1.77 1.60
C -0.17 0.55 2.02
C -0.27 -0.58 1.21
H -0.93 -2.49 -0.39
H -1.68 -1.59 -1.55
H -1.87 0.81 -1.44
H -1.69 2.80 0.01
H -0.61 2.64 2.23
H 0.31 0.47 2.98
H 0.14 -1.52 1.54